## Bonds broken and formed (calculated, isolated molecules, 298.15 K, bond dissociation enthalpies in kcal/mol, from a machine-learned potential, ±0.5 kcal/mol)

NC(=O)C1CCCC(Br)O1 + O → NC(=O)O + BrC1CCCCO1; broken C-C in NC(=O)C1CCCC(Br)O1 87.1, O-H in O 118.6; formed C-O in NC(=O)O 109.2, C-H in BrC1CCCCO1 97.8; ΔH 205.7 - 207.0 = -1.3 kcal/mol

CC(CC(F)(F)F)C(=O)O + BrBr → CC(Br)C(=O)O + FC(F)(F)CBr; broken C-C in CC(CC(F)(F)F)C(=O)O 84.2, Br-Br in BrBr 46.0; formed C-Br in CC(Br)C(=O)O 60.7, C-Br in FC(F)(F)CBr 68.9; ΔH 130.2 - 129.6 = 0.6 kcal/mol